# Calculated binding of pairs of molecules (gas phase, best geometry found, against the relaxed molecules far apart, ±0.4 kJ/mol)

pair: interaction energy (kJ/mol) | closest contact
CS[C@@H](O)S with CS: -19 | H···S 2.86 Å
C#CCS with COC: -19 | H···O 2.28 Å
C[O-] with c1ccncc1: -76 | O···H 1.72 Å
C with O=S=O: -5 | H···O 3.09 Å
NC1=NNCC1 with CNC(C)=O: -32 | H···O 2.08 Å
O/C=C/C[SiH3] with NC=O: -33 | H···O 1.80 Å
C#C[C@@H](C)CC with O=c1cc[nH]c(=O)[nH]1: -28 | C···H 2.26 Å
COC(=N)CN with C#C: -20 | N···H 2.22 Å
Cc1cnc[nH]1 with C#C: -19 | N···H 2.21 Å
C=CC[SiH2]CO with Oc1ccccc1: -26 | H···O 2.05 Å
NC(=O)CC=O with CN: -38 | H···N 2.00 Å
Cl[C@@H]1COCO1 with CC=O: -21 | H···O 2.54 Å

17
CS[C@@H](O)S and CS, interaction energy -19 kJ/mol
C 0.03 -2.34 0.26
S 0.27 -0.82 1.21
C -1.24 0.04 0.73
O -2.40 -0.67 1.05
S -1.17 1.71 1.44
H 0.86 -2.99 0.49
H 0.03 -2.12 -0.80
H -0.90 -2.82 0.55
H -1.25 0.18 -0.34
H -2.43 -0.78 2.01
H -0.64 1.34 2.62
C 1.83 1.59 -1.18
S 0.74 0.70 -2.33
H 2.48 2.27 -1.72
H 2.42 0.83 -0.69
H 1.25 2.12 -0.43
H 0.14 1.77 -2.85

17
C#CCS and COC, interaction energy -19 kJ/mol
C 1.27 2.85 0.04
C 0.54 2.27 -0.73
C -0.35 1.58 -1.66
S 0.50 0.33 -2.67
H 1.91 3.35 0.71
H -1.16 1.10 -1.12
H -0.78 2.29 -2.36
H 0.71 -0.51 -1.64
C -0.77 -2.30 0.38
O -0.26 -0.98 0.37
C 0.19 -0.59 1.65
H -1.08 -2.53 -0.64
H -0.01 -3.01 0.70
H -1.63 -2.38 1.05
H 0.57 0.42 1.56
H 0.98 -1.25 2.00
H -0.64 -0.61 2.37

16
C[O-] and c1ccncc1, interaction energy -76 kJ/mol
C -0.38 2.23 -2.09
O -0.25 2.61 -0.80
H 0.35 2.70 -2.80
H -1.38 2.45 -2.54
H -0.25 1.12 -2.26
C 0.07 0.09 0.45
C -0.88 -0.92 0.24
C -0.71 -2.16 0.84
N 0.31 -2.48 1.63
C 1.22 -1.52 1.83
C 1.14 -0.25 1.27
H -0.04 1.11 -0.01
H -1.74 -0.73 -0.39
H -1.44 -2.95 0.67
H 2.05 -1.78 2.48
H 1.91 0.48 1.48